Conformers, calculated (gas phase, atoms numbered as in the SMILES, hydrogens last, from a machine-learned potential, ±0.1 kcal/mol)

N#C[C@H]1CC[C@@H]2NCN[C@@H]12:

conformer	shape	ΔE (kcal/mol)
1	differs in other angles	0.00
2	differs in other angles	0.83

CC(=O)O[C@H](CF)Cc1ccco1:

conformer	shape	ΔE (kcal/mol)
1	C1-C2-O4-C5 -178°; C2-O4-C5-C6 -82°; O4-C5-C6-F7 -67°; O4-C5-C8-C9 -63°; C5-C8-C9-C10 116°	0.00
2	C1-C2-O4-C5 -180°; C2-O4-C5-C6 -155°; O4-C5-C6-F7 -68°; O4-C5-C8-C9 179°; C5-C8-C9-C10 -114°	0.08
3	C1-C2-O4-C5 179°; C2-O4-C5-C6 -157°; O4-C5-C6-F7 70°; O4-C5-C8-C9 57°; C5-C8-C9-C10 -107°	0.26
4	C1-C2-O4-C5 179°; C2-O4-C5-C6 -155°; O4-C5-C6-F7 66°; O4-C5-C8-C9 -176°; C5-C8-C9-C10 91°	0.27
5	C1-C2-O4-C5 177°; C2-O4-C5-C6 -154°; O4-C5-C6-F7 67°; O4-C5-C8-C9 179°; C5-C8-C9-C10 -119°	0.63

CP(C)C(=O)CC(=O)C(F)F:

conformer	shape	ΔE (kcal/mol)
1	C1-P2-C4-O5 -27°; P2-C4-C6-C7 179°; C4-C6-C7-O8 -117°; C6-C7-C9-F10 23°	0.00
2	C1-P2-C4-O5 125°; P2-C4-C6-C7 174°; C4-C6-C7-O8 119°; C6-C7-C9-F10 -140°	0.02
3	C1-P2-C4-O5 123°; P2-C4-C6-C7 170°; C4-C6-C7-O8 118°; C6-C7-C9-F10 -134°	0.04
4	C1-P2-C4-O5 -29°; P2-C4-C6-C7 174°; C4-C6-C7-O8 115°; C6-C7-C9-F10 -141°	0.08